# Bond strengths, computed (isolated molecules, 298.15 K, some bonds left out, ±2 kJ/mol)

## C=C(C)C1CCC(c2ccc(N)cc2)C1

bond	radicals formed	bond dissociation enthalpy (kJ/mol)
C-H	C=C(C)[C]1CCC(c2ccc(N)cc2)C1 + hydrogen atom, [H]	341
C-H	C=C(C)C1CC[C](c2ccc(N)cc2)C1 + hydrogen atom, [H]	345
C-H	[CH2]C(=C)C1CCC(c2ccc(N)cc2)C1 + hydrogen atom, [H]	372
N-H	C=C(C)C1CCC(c2ccc([NH])cc2)C1 + hydrogen atom, [H]	375
C-C	C=[C]C + Nc1ccc(C2C[CH]CC2)cc1	396
C-H	C=C(C)C1C[CH]C(c2ccc(N)cc2)C1 + hydrogen atom, [H]	402
C-H	C=C(C)C1[CH]CC(c2ccc(N)cc2)C1 + hydrogen atom, [H]	403
C-H	C=C(C)C1[CH]C(c2ccc(N)cc2)CC1 + hydrogen atom, [H]	403
C-C	C=[C]C1CCC(c2ccc(N)cc2)C1 + methyl radical, [CH3]	413
C-C	C=C(C)C1C[CH]CC1 + Nc1cc[c]cc1	419
C-N	C=C(C)C1CCC(c2cc[c]cc2)C1 + amino radical, [NH2]	434
C-H	[CH]=C(C)C1CCC(c2ccc(N)cc2)C1 + hydrogen atom, [H]	468
C-H	C=C(C)C1CCC(c2[c]cc(N)cc2)C1 + hydrogen atom, [H]	468
C-H	C=C(C)C1CCC(c2c[c]c(N)cc2)C1 + hydrogen atom, [H]	473

## O=Cc1ccc(-c2ccccc2)o1

bond	radicals formed	bond dissociation enthalpy (kJ/mol)
C-H	O=[C]c1ccc(-c2ccccc2)o1 + hydrogen atom, [H]	381
C-C	formyl radical, [CH]=O + [c]1ccc(-c2ccccc2)o1	448
C-H	O=Cc1ccc(-c2[c]cccc2)o1 + hydrogen atom, [H]	472
C-H	O=Cc1ccc(-c2c[c]ccc2)o1 + hydrogen atom, [H]	472
C-H	O=Cc1ccc(-c2cc[c]cc2)o1 + hydrogen atom, [H]	473
C-H	O=Cc1c[c]c(-c2ccccc2)o1 + hydrogen atom, [H]	501
C-H	O=Cc1[c]cc(-c2ccccc2)o1 + hydrogen atom, [H]	504
C-C	O=Cc1cc[c]o1 + phenyl radical, [c]1ccccc1	535

## CC(C)(CF)c1ccccc1

bond	radicals formed	bond dissociation enthalpy (kJ/mol)
C-C	methyl radical, [CH3] + C[C](CF)c1ccccc1	325
C-C	C[C](C)c1ccccc1 + [CH2]F	327
C-C	C[C](C)CF + phenyl radical, [c]1ccccc1	412
C-H	CC(C)([CH]F)c1ccccc1 + hydrogen atom, [H]	420
C-H	[CH2]C(C)(CF)c1ccccc1 + hydrogen atom, [H]	427
C-H	CC(C)(CF)c1[c]cccc1 + hydrogen atom, [H]	465
C-H	CC(C)(CF)c1c[c]ccc1 + hydrogen atom, [H]	471
C-H	CC(C)(CF)c1cc[c]cc1 + hydrogen atom, [H]	473
C-F	[CH2]C(C)(C)c1ccccc1 + fluorine atom, [F]	476

## CS(=O)(=O)CC(=O)OCC(=O)O

bond	radicals formed	bond dissociation enthalpy (kJ/mol)
C-S	C[S](=O)=O + [CH2]C(=O)OCC(=O)O	275
C-S	methyl radical, [CH3] + O=C(O)COC(=O)C[S](=O)=O	310
C-O	CS(=O)(=O)CC([O])=O + [CH2]C(=O)O	359
C-C	[CH2]OC(=O)CS(C)(=O)=O + O=[C]O	378
C-H	CS(=O)(=O)CC(=O)O[CH]C(=O)O + hydrogen atom, [H]	396
C-C	[CH2]S(C)(=O)=O + O=[C]OCC(=O)O	400
C-H	CS(=O)(=O)[CH]C(=O)OCC(=O)O + hydrogen atom, [H]	418
C-O	CS(=O)(=O)C[C]=O + [O]CC(=O)O	430
C-H	[CH2]S(=O)(=O)CC(=O)OCC(=O)O + hydrogen atom, [H]	438
C-O	CS(=O)(=O)CC(=O)OC[C]=O + hydroxyl radical, [OH]	458
O-H	CS(=O)(=O)CC(=O)OCC([O])=O + hydrogen atom, [H]	469

## COc1ccc2nc(NC(C)=O)[nH]c2c1

bond	radicals formed	bond dissociation enthalpy (kJ/mol)
C-O	methyl radical, [CH3] + CC(=O)Nc1nc2ccc([O])cc2[nH]1	252
C-N	COc1ccc2nc([NH])[nH]c2c1 + acetyl radical, C[C]=O	338
N-H	COc1ccc2c(c1)[N]C(NC(C)=O)=N2 + hydrogen atom, [H]	379
C-C	COc1ccc2nc(N[C]=O)[nH]c2c1 + methyl radical, [CH3]	382
C-H	[CH2]Oc1ccc2nc(NC(C)=O)[nH]c2c1 + hydrogen atom, [H]	407
C-H	[CH2]C(=O)Nc1nc2ccc(OC)cc2[nH]1 + hydrogen atom, [H]	409
C-O	methoxy radical, C[O] + CC(=O)Nc1nc2cc[c]cc2[nH]1	423
C-H	COc1[c]cc2nc(NC(C)=O)[nH]c2c1 + hydrogen atom, [H]	473
C-H	COc1[c]c2[nH]c(NC(C)=O)nc2cc1 + hydrogen atom, [H]	477
C-H	COc1c[c]c2nc(NC(C)=O)[nH]c2c1 + hydrogen atom, [H]	478
C-N	COc1ccc2n[c][nH]c2c1 + CC([NH])=O	507

## O=[N+]([O-])c1ccc2ccc(C3CC3)cc2n1

bond	radicals formed	bond dissociation enthalpy (kJ/mol)
C-N	O=[N+][O-] + [c]1ccc2ccc(C3CC3)cc2n1	275
C-H	O=[N+]([O-])c1ccc2ccc([C]3CC3)cc2n1 + hydrogen atom, [H]	406
C-H	O=[N+]([O-])c1ccc2ccc(C3[CH]C3)cc2n1 + hydrogen atom, [H]	454
C-H	O=[N+]([O-])c1ccc2c[c]c(C3CC3)cc2n1 + hydrogen atom, [H]	470
C-H	O=[N+]([O-])c1ccc2[c]cc(C3CC3)cc2n1 + hydrogen atom, [H]	473
C-H	O=[N+]([O-])c1c[c]c2ccc(C3CC3)cc2n1 + hydrogen atom, [H]	474
C-C	O=[N+]([O-])c1ccc2cc[c]cc2n1 + [CH]1CC1	477
C-H	O=[N+]([O-])c1ccc2ccc(C3CC3)[c]c2n1 + hydrogen atom, [H]	482
C-H	O=[N+]([O-])c1[c]cc2ccc(C3CC3)cc2n1 + hydrogen atom, [H]	483

## CP(C)CC(=O)Cc1ccco1

bond	radicals formed	bond dissociation enthalpy (kJ/mol)
C-C	CP(C)C[C]=O + [CH2]c1ccco1	286
C-P	C[P]C + [CH2]C(=O)Cc1ccco1	289
C-P	methyl radical, [CH3] + C[P]CC(=O)Cc1ccco1	312
C-H	CP(C)CC(=O)[CH]c1ccco1 + hydrogen atom, [H]	332
C-C	[CH2]P(C)C + O=[C]Cc1ccco1	342
C-H	CP(C)[CH]C(=O)Cc1ccco1 + hydrogen atom, [H]	372
C-H	[CH2]P(C)CC(=O)Cc1ccco1 + hydrogen atom, [H]	413
C-C	[CH2]C(=O)CP(C)C + [c]1ccco1	445
C-H	CP(C)CC(=O)Cc1c[c]co1 + hydrogen atom, [H]	502
C-H	CP(C)CC(=O)Cc1cc[c]o1 + hydrogen atom, [H]	502
C-H	CP(C)CC(=O)Cc1[c]cco1 + hydrogen atom, [H]	503

## CCOC1CC(NO)N1

bond	radicals formed	bond dissociation enthalpy (kJ/mol)
N-O	CCOC1CC([NH])N1 + hydroxyl radical, [OH]	268
C-N	CCOC1C[CH]N1 + [NH]O	302
O-H	CCOC1CC(N[O])N1 + hydrogen atom, [H]	320
N-H	CCOC1CC([N]O)N1 + hydrogen atom, [H]	347
C-O	ethyl radical, [CH2]C + [O]C1CC(NO)N1	353
C-O	CC[O] + ONC1C[CH]N1	369
C-C	methyl radical, [CH3] + [CH2]OC1CC(NO)N1	376
C-H	CCO[C]1CC(NO)N1 + hydrogen atom, [H]	396
C-H	C[CH]OC1CC(NO)N1 + hydrogen atom, [H]	399
C-H	CCOC1C[C](NO)N1 + hydrogen atom, [H]	407
N-H	CCOC1CC(NO)[N]1 + hydrogen atom, [H]	417
C-H	[CH2]COC1CC(NO)N1 + hydrogen atom, [H]	433
C-H	CCOC1[CH]C(NO)N1 + hydrogen atom, [H]	433